Computed bond lengths and angles (isolated molecules, atoms numbered as in the SMILES, hydrogens last):

**CC(=O)C(=O)CBr**

bond: length (Å)
C1-C2: 1.495
C2=O3: 1.209
C2-C4: 1.536
C4=O5: 1.208
C4-C6: 1.503
C6-Br7: 1.944

angle: value (degrees)
C1-C2-O3: 124.9
C1-C2-C4: 116.4
O3-C2-C4: 118.6
C2-C4-O5: 120.4
C2-C4-C6: 116.4
O5-C4-C6: 123.2
C4-C6-Br7: 106.3

**CC(=O)C(=O)CC(C)C**

bond: length (Å)
C1-C2: 1.498
C2=O3: 1.210
C2-C4: 1.539
C4=O5: 1.211
C4-C6: 1.503
C6-C7: 1.522
C7-C8: 1.523
C7-C9: 1.524

angle: value (degrees)
C1-C2-O3: 124.2
C1-C2-C4: 116.4
O3-C2-C4: 119.4
C2-C4-O5: 118.8
C2-C4-C6: 116.6
O5-C4-C6: 124.6
C4-C6-C7: 114.2
C6-C7-C8: 109.9
C6-C7-C9: 111.0
C8-C7-C9: 110.6

**CC(=O)C(=O)C[C@H]1CO1**

bond: length (Å)
C1-C2: 1.496
C2=O3: 1.210
C2-C4: 1.534
C4=O5: 1.210
C4-C6: 1.507
C6-C7: 1.512
C7-C8: 1.460
C8-O9: 1.436
O9-C7: 1.436

angle: value (degrees)
C1-C2-O3: 124.6
C1-C2-C4: 116.2
O3-C2-C4: 119.1
C2-C4-O5: 120.0
C2-C4-C6: 116.4
O5-C4-C6: 123.6
C4-C6-C7: 107.9
C6-C7-C8: 121.3
C6-C7-O9: 115.0
C8-C7-O9: 59.5
C7-C8-O9: 59.4
C8-O9-C7: 61.1

**CC(=O)C(=O)CCF**

bond: length (Å)
C1-C2: 1.497
C2=O3: 1.210
C2-C4: 1.537
C4=O5: 1.211
C4-C6: 1.501
C6-C7: 1.509
C7-F8: 1.387

angle: value (degrees)
C1-C2-O3: 124.5
C1-C2-C4: 116.6
O3-C2-C4: 118.9
C2-C4-O5: 119.6
C2-C4-C6: 116.6
O5-C4-C6: 123.8
C4-C6-C7: 111.5
C6-C7-F8: 108.8

**CC(=O)C(=O)CCO**

bond: length (Å)
C1-C2: 1.497
C2=O3: 1.210
C2-C4: 1.537
C4=O5: 1.214
C4-C6: 1.501
C6-C7: 1.517
C7-O8: 1.414

angle: value (degrees)
C1-C2-O3: 124.5
C1-C2-C4: 116.6
O3-C2-C4: 119.0
C2-C4-O5: 119.1
C2-C4-C6: 117.2
O5-C4-C6: 123.8
C4-C6-C7: 112.1
C6-C7-O8: 112.2